Isomers, calculated (isolated molecules, 298.15 K, from a machine-learned potential, ±0.7 kcal/mol)

**C10H7N5O**

isomer                          ΔH relative to the lowest isomer listed (kcal/mol)
C(=N\c1cccc2[nH]cnc12)/c1cnon1  34.4
C(=N\c1ncon1)/c1cccc2[nH]cnc12  7.1
N#Cc1c(CN)cnc2nc(C=O)cnc12      0.0

**C12H17ClSi**

isomer                                 ΔH relative to the lowest isomer listed (kcal/mol)
C[Si](C)(C)[C@@H]1C[C@H]1c1ccc(Cl)cc1  7.3
C/C(=C\c1ccc(Cl)cc1)[Si](C)(C)C        0.7
C[Si](C)(C)/C=C/c1cccc(CCl)c1          0.0

**C14H10N4**

isomer                          ΔH relative to the lowest isomer listed (kcal/mol)
C(#Cc1nnn[nH]1)Cc1ccc2ccccc2c1  57.8
C(=N\c1ccc2ccccc2c1)/c1ccnnn1   44.7
Cc1ncnc2c1ncn2C#Cc1ccccc1       34.2
C(=N\c1cccnc1)/c1cccc2nnccc12   31.6
C(=N\c1ccccc1)/c1ccc2nncnc2c1   30.1
c1ccc(/N=N/c2cccc3nccnc23)cc1   30.0
c1ccc(/N=N/c2cccc3ccncc23)nc1   28.0
C(=N/c1ccc2ncccc2c1)/c1ncccn1   12.5
C(=N\c1ccnc2ccncc12)/c1cccnc1   9.4
C(=N\c1cc2nccnc2cn1)/c1ccccc1   7.7
C(=N\c1ccc2cncnc2c1)/c1ccccn1   5.2
c1cc(-c2ccnc(-c3ccncc3)n2)ccn1  0.0